Computed positions (Å), relaxed molecules. Atoms in the order of the SMILES, hydrogens last

C1: at (2.360, 1.674, 0.104)
C2: at (1.829, 0.658, -0.571)
C3: at (0.365, 0.383, -0.583)
Cl4: at (-0.251, 0.475, -2.273)
S5: at (0.082, -1.248, 0.138)
C6: at (-1.664, -1.338, 0.042)
C7: at (-2.365, -1.459, 1.163)
F8: at (-3.688, -1.651, 1.138)
H9: at (3.426, 1.845, 0.107)
H10: at (1.742, 2.360, 0.668)
H11: at (2.445, -0.026, -1.141)
H12: at (-0.190, 1.131, -0.026)
H13: at (-2.139, -1.369, -0.928)
H14: at (-1.955, -1.434, 2.162)

Bonds of each atom but hydrogen, with their lengths:
C1: C2 1.330, H9 1.080, H10 1.082
C2: C1 1.330, C3 1.490, H11 1.083
C3: C2 1.490, Cl4 1.801, S5 1.806, H12 1.085
Cl4: C3 1.801
S5: C3 1.806, C6 1.751
C6: S5 1.751, C7 1.328, H13 1.081
C7: C6 1.328, F8 1.337, H14 1.080
F8: C7 1.337

Double bonds: C1=C2, C6=C7

SMILES: C=C[C@@H](Cl)S/C=C/F

---

C1: at (-1.594, -1.551, -1.876)
C2: at (-0.538, -0.870, -1.429)
C3: at (0.377, -0.119, -2.350)
C4: at (-0.203, -0.837, 0.035)
C5: at (-0.056, 0.555, 0.624)
Br6: at (-1.724, 1.562, 0.464)
C7: at (0.307, 0.512, 2.077)
C8: at (1.187, 1.515, 2.660)
O9: at (1.683, 0.212, 2.323)
H10: at (-2.252, -2.077, -1.198)
H11: at (-1.826, -1.595, -2.932)
H12: at (0.122, -0.306, -3.390)
H13: at (0.309, 0.957, -2.175)
H14: at (1.417, -0.409, -2.188)
H15: at (-0.950, -1.392, 0.604)
H16: at (0.766, -1.326, 0.196)
H17: at (0.684, 1.142, 0.085)
H18: at (-0.393, -0.011, 2.719)
H19: at (1.133, 1.721, 3.720)
H20: at (1.554, 2.319, 2.033)

Bonds of each atom but hydrogen, with their lengths:
C1: C2 1.334, H10 1.081, H11 1.082
C2: C1 1.334, C3 1.500, C4 1.502
C3: C2 1.500, H12 1.087, H13 1.092, H14 1.092
C4: C2 1.502, C5 1.519, H15 1.091, H16 1.097
C5: C4 1.519, Br6 1.955, C7 1.498, H17 1.088
Br6: C5 1.955
C7: C5 1.498, C8 1.456, O9 1.430, H18 1.084
C8: C7 1.456, O9 1.434, H19 1.081, H20 1.084
O9: C7 1.430, C8 1.434

Double bond: C1=C2

SMILES: C=C(C)C[C@@H](Br)[C@@H]1CO1

---

C1: at (1.972, -1.759, -2.965)
C2: at (1.077, -1.033, -2.070)
C3: at (0.328, -0.433, -1.342)
C4: at (-0.560, 0.285, -0.422)
N5: at (-0.525, 1.697, -0.715)
O6: at (-1.847, -0.310, -0.553)
C7: at (-0.048, 0.075, 0.998)
O8: at (-1.005, 0.735, 1.852)
C9: at (-0.706, 0.732, 3.158)
F10: at (-1.688, 1.330, 3.807)
F11: at (0.431, 1.382, 3.421)
F12: at (-0.566, -0.503, 3.646)
H13: at (1.489, -1.935, -3.924)
H14: at (2.242, -2.722, -2.538)
H15: at (2.883, -1.191, -3.139)
H16: at (-1.111, 2.200, -0.062)
H17: at (-0.877, 1.856, -1.649)
H18: at (-2.396, 0.052, 0.150)
H19: at (-0.026, -0.987, 1.230)
H20: at (0.932, 0.530, 1.118)

Bonds of each atom but hydrogen, with their lengths:
C1: C2 1.459, H13 1.088, H14 1.087, H15 1.088
C2: C1 1.459, C3 1.205
C3: C2 1.205, C4 1.466
C4: C3 1.466, N5 1.443, O6 1.424, C7 1.524
N5: C4 1.443, H16 1.011, H17 1.011
O6: C4 1.424, H18 0.963
C7: C4 1.524, O8 1.442, H19 1.087, H20 1.087
O8: C7 1.442, C9 1.340
C9: O8 1.340, F10 1.320, F11 1.336, F12 1.335
F10: C9 1.320
F11: C9 1.336
F12: C9 1.335

Triple bond: C2#C3

SMILES: CC#C[C@@](N)(O)COC(F)(F)F

---

C1: at (2.077, -1.190, 0.692)
O2: at (1.363, -1.418, -0.511)
C3: at (-0.011, -1.576, -0.305)
N4: at (-0.798, -0.362, -0.210)
C5: at (-0.238, 0.750, -0.450)
C6: at (-1.025, 2.026, -0.380)
N7: at (-2.326, 1.871, -0.062)
O8: at (-0.481, 3.094, -0.598)
H9: at (1.961, -2.037, 1.372)
H10: at (1.744, -0.282, 1.198)
H11: at (3.123, -1.085, 0.424)
H12: at (-0.201, -2.150, 0.607)
H13: at (-0.401, -2.135, -1.155)
H14: at (0.809, 0.866, -0.722)
H15: at (-2.913, 2.681, 0.001)
H16: at (-2.682, 0.948, 0.100)

Bonds of each atom but hydrogen, with their lengths:
C1: O2 1.417, H9 1.092, H10 1.092, H11 1.085
O2: C1 1.417, C3 1.398
C3: O2 1.398, N4 1.450, H12 1.094, H13 1.090
N4: C3 1.450, C5 1.268
C5: N4 1.268, C6 1.501, H14 1.088
C6: C5 1.501, N7 1.348, O8 1.218
N7: C6 1.348, H15 1.002, H16 1.002
O8: C6 1.218

Double bonds: N4=C5, C6=O8

SMILES: COC/N=C/C(N)=O